## Computed electron affinities of radicals (gas phase, 298.15 K, ±0.6 kcal/mol)

{"radical": "[CH2]S(=O)(=O)c1cc(Br)cc(SC)n1", "anion": "[CH2-]S(=O)(=O)c1cc(Br)cc(SC)n1", "electron_affinity_kcal_per_mol": 62.0}
{"radical": "FC(F)(F)[N]C(=S)NC(F)(F)F", "anion": "FC(F)(F)[N-]C(=S)NC(F)(F)F", "electron_affinity_kcal_per_mol": 90.5}
{"radical": "C[N]C1CC(O)CC1Cl", "anion": "C[N-]C1CC(O)CC1Cl", "electron_affinity_kcal_per_mol": 32.0}
{"radical": "CNC1CC([O])CC1Cl", "anion": "CNC1CC([O-])CC1Cl", "electron_affinity_kcal_per_mol": 57.3}
{"radical": "[O]C(=O)C(CC1CC1)c1ccc([N+](=O)[O-])cc1", "anion": "O=C([O-])C(CC1CC1)c1ccc([N+](=O)[O-])cc1", "electron_affinity_kcal_per_mol": 92.9}
{"radical": "O=C(O)[C](CC1CC1)c1ccc([N+](=O)[O-])cc1", "anion": "O=C(O)[C-](CC1CC1)c1ccc([N+](=O)[O-])cc1", "electron_affinity_kcal_per_mol": 65.7}